Electron affinities of radicals (computed, gas phase, 298.15 K, ±0.5 kcal/mol)

radical: anion | electron affinity (kcal/mol)
O=Cc1ccc2c(c1)[N]C=C2Cl: O=Cc1ccc2c(Cl)c[n-]c2c1 | 72.5